**Proton affinities (computed, isolated molecules, 298.15 K, machine-learned potential, ±2 kJ/mol)**

**Nc1nnns1**

ion formed	atom	proton affinity (kJ/mol)
Nc1[nH+]nns1	N	860.1
Nc1n[nH+]ns1	N	855.8
Nc1nn[nH+]s1	N	837.9
[NH3+]c1nnns1	N	752.2

**OC(=CCF)CC1CCC1**

ion formed	atom	proton affinity (kJ/mol)
[OH2+]C(=CCF)CC1CCC1	O	801.2

**COP(=O)(CCCC=O)OC**

ion formed	atom	proton affinity (kJ/mol)
COP(=[OH+])(CCCC=O)OC	O	935.3

**ONC1CCCCCC1**

ion formed	atom	proton affinity (kJ/mol)
O[NH2+]C1CCCCCC1	N	900.8
[OH2+]NC1CCCCCC1	O	772.4

**C=CC(Cl)S(C)=O**

ion formed	atom	proton affinity (kJ/mol)
C=CC(Cl)S(C)=[OH+]	O	871.6

**CCc1cncc(OC(C)=O)c1**

ion formed	atom	proton affinity (kJ/mol)
CCc1c[nH+]cc(OC(C)=O)c1	N	950.8
CCc1cncc(OC(C)=[OH+])c1	O	823.8

**Brc1cc[nH]n1**

ion formed	atom	proton affinity (kJ/mol)
Brc1cc[nH][nH+]1	N	874.8

**COC=CC(=O)OC**

ion formed	atom	proton affinity (kJ/mol)
COC=CC(=[OH+])OC	O	883.5
COC=CC(=O)[OH+]C	O	793.2

**CNS(=O)(=O)c1nnc(CO)nc1Cl**

ion formed	atom	proton affinity (kJ/mol)
CNS(=O)(=O)c1n[nH+]c(CO)nc1Cl	N	884.0
CNS(=O)(=O)c1[nH+]nc(CO)nc1Cl	N	854.7
CNS(=O)(=O)c1nnc(CO)[nH+]c1Cl	N	843.2
CNS(=O)(=[OH+])c1nnc(CO)nc1Cl	O	793.1

**COC(=O)c1cccc(C(=O)OCC#N)c1**

ion formed	atom	proton affinity (kJ/mol)
COC(=[OH+])c1cccc(C(=O)OCC#N)c1	O	829.2
COC(=O)c1cccc(C(=[OH+])OCC#N)c1	O	806.8
C[OH+]C(=O)c1cccc(C(=O)OCC#N)c1	O	746.2